Conformers, computed (isolated molecules, atoms numbered as in the SMILES, hydrogens last, from a machine-learned potential, ±0.4 kJ/mol):

S=C(CCl)OCC1CCC1

conformer: shape | ΔE (kJ/mol)
1: S1-C2-C3-Cl4 123°; S1-C2-O5-C6 -4°; C2-O5-C6-C7 -175°; O5-C6-C7-C8 -55° | 0.0
2: S1-C2-C3-Cl4 -114°; S1-C2-O5-C6 2°; C2-O5-C6-C7 179°; O5-C6-C7-C8 174° | 1.2
3: S1-C2-C3-Cl4 -110°; S1-C2-O5-C6 6°; C2-O5-C6-C7 84°; O5-C6-C7-C8 170° | 1.9
4: S1-C2-C3-Cl4 112°; S1-C2-O5-C6 -4°; C2-O5-C6-C7 -179°; O5-C6-C7-C8 70° | 2.0
5: S1-C2-C3-Cl4 -112°; S1-C2-O5-C6 3°; C2-O5-C6-C7 -178°; O5-C6-C7-C8 169° | 2.8

S=C(CCl)OC[C@H]1CO1

1: S1-C2-C3-Cl4 113°; S1-C2-O5-C6 -2°; C2-O5-C6-C7 179°; O5-C6-C7-C8 -150° | 0.0
2: S1-C2-C3-Cl4 -124°; S1-C2-O5-C6 2°; C2-O5-C6-C7 178°; O5-C6-C7-C8 -17° | 1.4
3: S1-C2-C3-Cl4 114°; S1-C2-O5-C6 -2°; C2-O5-C6-C7 -179°; O5-C6-C7-C8 95° | 2.4
4: S1-C2-C3-Cl4 107°; S1-C2-O5-C6 -3°; C2-O5-C6-C7 -84°; O5-C6-C7-C8 -148° | 3.4
5: S1-C2-C3-Cl4 -109°; S1-C2-O5-C6 3°; C2-O5-C6-C7 -88°; O5-C6-C7-C8 111° | 5.1